Heats of reaction (computed, gas phase, 298.15 K, from a machine-learned potential, ±4 kJ/mol)

| reaction | ΔH (kJ/mol) |
| --- | --- |
| C#Cc1ccc2cccc(OC)c2c1 + methane (C) ⇌ acetylene (C#C) + COc1cccc2ccc(C)cc12 | 33 |
| C#Cc1ccc2cccc(S(C)(=O)=O)c2c1 + chlorine (ClCl) ⇌ C#Cc1ccc2ccc(Cl)c(S(C)(=O)=O)c2c1 + hydrogen chloride (Cl) | -86 |
| C#Cc1ccc2cccc(S)c2c1 + nitric acid (O[N+](=O)[O-]) ⇌ C#Cc1cc([N+](=O)[O-])c2cccc(S)c2c1 + water (O) | -106 |
| C#Cc1cccc2ccc(-c3ccccc3)cc12 + nitric acid (O[N+](=O)[O-]) ⇌ C#Cc1cccc2ccc(-c3ccccc3[N+](=O)[O-])cc12 + water (O) | -110 |
| C#Cc1cccc2ccc(C#N)cc12 + nitric acid (O[N+](=O)[O-]) ⇌ C#Cc1cccc2ccc(C#N)c([N+](=O)[O-])c12 + water (O) | -72 |
| C#Cc1cccc2ccc(C(=O)O)cc12 + nitric acid (O[N+](=O)[O-]) ⇌ C#Cc1cccc2cc([N+](=O)[O-])c(C(=O)O)cc12 + water (O) | -94 |
| C#Cc1cccc2ccc(C(=O)OC)cc12 + chlorine (ClCl) ⇌ C#Cc1cc(Cl)cc2ccc(C(=O)OC)cc12 + hydrogen chloride (Cl) | -121 |
| C#Cc1cccc2ccc(C(C)=O)cc12 + chlorine (ClCl) ⇌ C#Cc1ccc(Cl)c2ccc(C(C)=O)cc12 + hydrogen chloride (Cl) | -120 |
| C#Cc1cccc2ccc(C(F)(F)F)cc12 + chlorine (ClCl) ⇌ C#Cc1cccc2cc(Cl)c(C(F)(F)F)cc12 + hydrogen chloride (Cl) | -108 |
| C#Cc1cccc2ccc(C3CC3)cc12 + nitric acid (O[N+](=O)[O-]) ⇌ C#Cc1cc([N+](=O)[O-])cc2ccc(C3CC3)cc12 + water (O) | -127 |
| C#Cc1cccc2ccc(C=C)cc12 + hydrogen ([H][H]) ⇌ C=Cc1ccc2cccc(C=C)c2c1 | -163 |
| C#Cc1cccc2ccc(CN)cc12 + methane (C) ⇌ C#Cc1cccc2ccc(C)cc12 + methylamine (CN) | 17 |